## Bonds broken and formed, calculated (isolated molecules, 298.15 K, bond dissociation enthalpies in kcal/mol, ±0.5 kcal/mol)

Fc1ccc(C(F)(F)F)[nH]1 + hydrogen chloride (Cl) → Fc1cc(Cl)c(C(F)(F)F)[nH]1 + hydrogen ([H][H])
Broken: C-H in Fc1ccc(C(F)(F)F)[nH]1 120.4, Cl-H in hydrogen chloride (Cl) 103.0
Formed: C-Cl in Fc1cc(Cl)c(C(F)(F)F)[nH]1 100.6, H-H in hydrogen ([H][H]) 104.1
ΔH = 223.4 - 204.7 = 18.7 kcal/mol